A relaxed molecule, computed positions (Å). Atoms in no particular order

atom,x (Å),y (Å),z (Å)
C1,1.03,-0.55,2.31
H2,-2.08,0.01,-3.07
H3,2.45,-1.91,1.45
C4,1.53,-1.37,1.31
C5,-0.84,0.02,0.89
C6,-1.41,-2.21,-1.84
C7,-1.46,0.18,-2.19
H8,-1.93,-2.34,-2.78
C9,2.82,-1.05,3.77
H10,-0.44,1.70,-1.13
H11,-0.55,0.78,2.89
C12,-1.09,-0.98,-1.40
H13,-0.50,3.92,-1.74
C14,0.84,-1.49,0.11
O15,-2.22,2.34,-3.86
N16,-1.04,3.76,-2.56
H17,3.12,-0.78,4.77
H18,-1.77,0.56,0.74
C19,-0.17,0.15,2.10
C20,-1.51,2.53,-2.89
H21,-1.16,-3.09,-1.28
H22,-1.32,4.54,-3.13
H23,2.66,-2.13,3.71
O24,1.61,-0.35,3.52
H25,1.24,-2.13,-0.67
H26,3.60,-0.76,3.06
C27,-1.07,1.45,-1.97
C28,-0.35,-0.81,-0.12

SMILES: C=C(/C=C/C(N)=O)c1ccc(OC)cc1